**Geometry (computed, isolated molecules, Å, at the energy minimum)**

**CC[C@H]1[C@H](O)[C@H](NN)SC[C@@H]1SC, C8H18N2OS2**

31
C8H18N2OS2
C -1.69 -2.15 -0.60
C -0.86 -1.14 -1.39
C -0.16 -0.08 -0.55
C -1.19 0.68 0.31
O -2.27 1.13 -0.49
C -0.63 1.87 1.08
N -0.24 2.91 0.15
N -0.06 4.14 0.85
S 0.66 1.35 2.25
C 1.72 0.45 1.08
C 0.98 -0.64 0.31
S 2.26 -1.49 -0.68
C 1.77 -3.21 -0.51
H -1.12 -2.62 0.20
H -2.56 -1.67 -0.15
H -2.05 -2.94 -1.26
H -0.10 -1.66 -1.98
H -1.51 -0.63 -2.10
H 0.29 0.64 -1.25
H -1.61 -0.01 1.04
H -2.00 2.00 -0.82
H -1.42 2.29 1.70
H 0.61 2.64 -0.33
H -0.06 4.89 0.17
H 0.84 4.15 1.33
H 2.52 0.02 1.68
H 2.18 1.15 0.38
H 0.60 -1.37 1.03
H 0.82 -3.42 -1.00
H 2.55 -3.80 -0.99
H 1.72 -3.50 0.54

Rotational constants (GHz): 0.894, 0.443, 0.349

**CC[C@H]1[C@H](O)[C@@H](NN)SC[C@@H]1SC, C8H18N2OS2**

31
C8H18N2OS2
C 2.40 -0.44 1.77
C 1.46 0.72 1.47
C 0.29 0.38 0.55
C 0.79 0.05 -0.86
O 1.59 1.14 -1.28
C -0.33 -0.14 -1.87
N 0.26 -0.32 -3.18
N -0.72 -0.16 -4.20
S -1.37 -1.57 -1.42
C -1.83 -1.01 0.24
C -0.61 -0.74 1.11
S -1.13 -0.47 2.83
C -1.85 1.18 2.74
H 3.23 -0.10 2.39
H 1.89 -1.24 2.31
H 2.83 -0.86 0.86
H 1.07 1.10 2.42
H 2.02 1.53 1.01
H -0.33 1.28 0.45
H 1.38 -0.87 -0.83
H 1.63 1.07 -2.24
H -0.95 0.75 -1.91
H 0.69 -1.24 -3.22
H -0.23 0.05 -5.06
H -1.25 -1.02 -4.34
H -2.45 -0.12 0.15
H -2.43 -1.80 0.67
H -0.03 -1.67 1.17
H -2.65 1.23 2.01
H -1.10 1.93 2.54
H -2.28 1.37 3.73

Rotational constants (GHz): 0.924, 0.422, 0.336